## Calculated conformers (isolated molecules, atoms numbered as in the SMILES, hydrogens last, ±0.1 kcal/mol)

### CC(C)(C)COC(=O)CCc1ccccc1

{"conformer": "1", "shape": "C1-C2-C5-O6 179°; C2-C5-O6-C7 108°; C5-O6-C7-O8 3°; O6-C7-C9-C10 140°; C7-C9-C10-C11 -61°", "energy_above_the_lowest_kcal_per_mol": 0.00}
{"conformer": "2", "shape": "C1-C2-C5-O6 179°; C2-C5-O6-C7 167°; C5-O6-C7-O8 3°; O6-C7-C9-C10 112°; C7-C9-C10-C11 -60°", "energy_above_the_lowest_kcal_per_mol": 0.02}
{"conformer": "3", "shape": "C1-C2-C5-O6 63°; C2-C5-O6-C7 -106°; C5-O6-C7-O8 -1°; O6-C7-C9-C10 -134°; C7-C9-C10-C11 61°", "energy_above_the_lowest_kcal_per_mol": 0.11}
{"conformer": "4", "shape": "C1-C2-C5-O6 -62°; C2-C5-O6-C7 178°; C5-O6-C7-O8 0°; O6-C7-C9-C10 -144°; C7-C9-C10-C11 68°", "energy_above_the_lowest_kcal_per_mol": 0.75}
{"conformer": "5", "shape": "C1-C2-C5-O6 179°; C2-C5-O6-C7 -179°; C5-O6-C7-O8 -1°; O6-C7-C9-C10 153°; C7-C9-C10-C11 -71°", "energy_above_the_lowest_kcal_per_mol": 0.80}

### COBCC(C)C

{"conformer": "1", "shape": "C1-O2-B3-C4 178°; O2-B3-C4-C5 9°; B3-C4-C5-C6 -168°", "energy_above_the_lowest_kcal_per_mol": 0.00}
{"conformer": "2", "shape": "C1-O2-B3-C4 -178°; O2-B3-C4-C5 -137°; B3-C4-C5-C6 -174°", "energy_above_the_lowest_kcal_per_mol": 0.33}
{"conformer": "3", "shape": "C1-O2-B3-C4 -178°; O2-B3-C4-C5 -141°; B3-C4-C5-C6 -67°", "energy_above_the_lowest_kcal_per_mol": 1.29}

### N=C(O)Cc1ccc(F)cc1

{"conformer": "1", "shape": "N1-C2-O3-H13 0°; N1-C2-C4-C5 1°; C2-C4-C5-C6 -89°", "energy_above_the_lowest_kcal_per_mol": 0.00}
{"conformer": "2", "shape": "N1-C2-O3-H13 0°; N1-C2-C4-C5 0°; C2-C4-C5-C6 -82°", "energy_above_the_lowest_kcal_per_mol": 0.02}
{"conformer": "3", "shape": "N1-C2-O3-H13 -170°; N1-C2-C4-C5 131°; C2-C4-C5-C6 -65°", "energy_above_the_lowest_kcal_per_mol": 3.60}
{"conformer": "4", "shape": "N1-C2-O3-H13 -3°; N1-C2-C4-C5 105°; C2-C4-C5-C6 99°", "energy_above_the_lowest_kcal_per_mol": 4.10}

19
N=C(O)Cc1ccc(F)cc1 conformer 1, 0.00 kcal/mol
N 1.5453 -1.4622 -1.4657
C 1.2713 -0.3300 -1.9583
O 1.7871 0.0286 -3.1545
C 0.4046 0.7724 -1.4047
C -0.1907 0.4519 -0.0658
C -1.4184 -0.2022 0.0287
C -1.9606 -0.5367 1.2640
C -1.2521 -0.2067 2.4045
F -1.7689 -0.5219 3.6023
C -0.0308 0.4395 2.3536
C 0.4935 0.7646 1.1081
H 1.0856 -1.5818 -0.5686
H 2.3265 -0.7169 -3.4446
H -0.3753 0.9733 -2.1407
H 1.0168 1.6738 -1.3540
H -1.9594 -0.4538 -0.8738
H -2.9115 -1.0404 1.3502
H 0.4882 0.6792 3.2694
H 1.4487 1.2694 1.0499

19
N=C(O)Cc1ccc(F)cc1 conformer 2, 0.02 kcal/mol
N 1.0777 0.4483 -2.3251
C -0.0706 -0.0804 -2.3636
O -0.6437 -0.3632 -3.5543
C -0.9826 -0.4816 -1.2321
C -0.4224 -0.1939 0.1298
C 0.4809 -1.0745 0.7253
C 1.0244 -0.8084 1.9763
C 0.6480 0.3545 2.6234
F 1.1630 0.6171 3.8350
C -0.2417 1.2538 2.0666
C -0.7713 0.9698 0.8125
H 1.3696 0.5995 -1.3648
H -0.0116 -0.0805 -4.2261
H -1.1960 -1.5454 -1.3492
H -1.9305 0.0376 -1.3785
H 0.7635 -1.9808 0.2060
H 1.7219 -1.4837 2.4488
H -0.5101 2.1485 2.6080
H -1.4687 1.6633 0.3620

19
N=C(O)Cc1ccc(F)cc1 conformer 3, 3.60 kcal/mol
N -2.4542 1.3617 -2.0060
C -1.5428 0.5342 -1.7203
O -1.7502 -0.8114 -1.7312
C -0.1463 0.9803 -1.3777
C 0.3700 0.3277 -0.1198
C -0.2399 0.5999 1.1078
C 0.1977 -0.0109 2.2737
C 1.2552 -0.9027 2.1964
F 1.6832 -1.4950 3.3217
C 1.8820 -1.2015 1.0036
C 1.4276 -0.5774 -0.1565
H -3.3171 0.8659 -2.2221
H -0.9929 -1.2547 -1.3345
H 0.5072 0.7273 -2.2149
H -0.1681 2.0633 -1.2855
H -1.0684 1.2951 1.1461
H -0.2628 0.1911 3.2290
H 2.7050 -1.9001 0.9890
H 1.9146 -0.7929 -1.0987

19
N=C(O)Cc1ccc(F)cc1 conformer 4, 4.10 kcal/mol
N 1.5029 -1.7778 2.1097
C 1.1798 -0.5776 1.8650
O 0.4451 0.2542 2.6512
C 1.5668 0.1015 0.5846
C 0.3794 0.2278 -0.3392
C -0.3325 1.4202 -0.4366
C -1.4423 1.5259 -1.2687
C -1.8254 0.4159 -1.9969
F -2.8945 0.5080 -2.8066
C -1.1461 -0.7867 -1.9238
C -0.0403 -0.8721 -1.0867
H 1.1428 -2.0986 3.0070
H 0.1537 -0.2262 3.4317
H 2.3508 -0.4923 0.1229
H 1.9615 1.0899 0.8175
H -0.0207 2.2766 0.1457
H -2.0020 2.4450 -1.3565
H -1.4798 -1.6281 -2.5124
H 0.5007 -1.8056 -1.0081

### C=C[C@H](C[C@@H](C=C)S(C)(=O)=O)C(=O)OC

{"conformer": "1", "shape": "C1-C2-C3-C4 -99°; C2-C3-C4-C5 -42°; C3-C4-C5-C6 170°; C4-C5-C6-C7 7°; C4-C5-S8-C9 -61°", "energy_above_the_lowest_kcal_per_mol": 0.00}
{"conformer": "2", "shape": "C1-C2-C3-C4 -119°; C2-C3-C4-C5 -180°; C3-C4-C5-C6 85°; C4-C5-C6-C7 -123°; C4-C5-S8-C9 176°", "energy_above_the_lowest_kcal_per_mol": 0.28}
{"conformer": "3", "shape": "C1-C2-C3-C4 8°; C2-C3-C4-C5 74°; C3-C4-C5-C6 79°; C4-C5-C6-C7 6°; C4-C5-S8-C9 -60°", "energy_above_the_lowest_kcal_per_mol": 0.58}
{"conformer": "4", "shape": "C1-C2-C3-C4 -124°; C2-C3-C4-C5 157°; C3-C4-C5-C6 -55°; C4-C5-C6-C7 -113°; C4-C5-S8-C9 56°", "energy_above_the_lowest_kcal_per_mol": 1.33}
{"conformer": "5", "shape": "C1-C2-C3-C4 -118°; C2-C3-C4-C5 64°; C3-C4-C5-C6 64°; C4-C5-C6-C7 -142°; C4-C5-S8-C9 -73°", "energy_above_the_lowest_kcal_per_mol": 1.48}

### C=C[C@@H](C[C@@H](C=C)C(=O)OC)S(C)(=O)=O

{"conformer": "1", "shape": "C1-C2-C3-C4 -8°; C2-C3-C4-C5 -170°; C3-C4-C5-C6 151°; C4-C5-C6-C7 -124°; C4-C5-C8-O9 -30°", "energy_above_the_lowest_kcal_per_mol": 0.00}
{"conformer": "2", "shape": "C1-C2-C3-C4 -8°; C2-C3-C4-C5 -76°; C3-C4-C5-C6 174°; C4-C5-C6-C7 -123°; C4-C5-C8-O9 -23°", "energy_above_the_lowest_kcal_per_mol": 1.29}
{"conformer": "3", "shape": "C1-C2-C3-C4 -9°; C2-C3-C4-C5 -74°; C3-C4-C5-C6 175°; C4-C5-C6-C7 -119°; C4-C5-C8-O9 106°", "energy_above_the_lowest_kcal_per_mol": 1.50}
{"conformer": "4", "shape": "C1-C2-C3-C4 -59°; C2-C3-C4-C5 -65°; C3-C4-C5-C6 175°; C4-C5-C6-C7 -119°; C4-C5-C8-O9 98°", "energy_above_the_lowest_kcal_per_mol": 1.86}
{"conformer": "5", "shape": "C1-C2-C3-C4 -42°; C2-C3-C4-C5 -167°; C3-C4-C5-C6 60°; C4-C5-C6-C7 -115°; C4-C5-C8-O9 -47°", "energy_above_the_lowest_kcal_per_mol": 1.99}

### CN[C@H](N)O[C@H]1Cc2cc(CN)cc(C#N)c2[C@@H](S(C)(=O)=O)C1

{"conformer": "1", "shape": "C1-N2-C3-N4 -177°; N2-C3-N4-H29 -62°; N2-C3-O5-C6 -169°; C3-O5-C6-C7 136°; C9-C10-C11-N12 157°", "energy_above_the_lowest_kcal_per_mol": 0.00}
{"conformer": "2", "shape": "C1-N2-C3-N4 -175°; N2-C3-N4-H29 47°; N2-C3-O5-C6 -143°; C3-O5-C6-C7 -51°; C9-C10-C11-N12 36°", "energy_above_the_lowest_kcal_per_mol": 1.68}
{"conformer": "3", "shape": "C1-N2-C3-N4 52°; N2-C3-N4-H29 175°; N2-C3-O5-C6 -65°; C3-O5-C6-C7 98°; C9-C10-C11-N12 32°", "energy_above_the_lowest_kcal_per_mol": 1.78}
{"conformer": "4", "shape": "C1-N2-C3-N4 66°; N2-C3-N4-H29 -62°; N2-C3-O5-C6 -163°; C3-O5-C6-C7 89°; C9-C10-C11-N12 34°", "energy_above_the_lowest_kcal_per_mol": 2.30}
{"conformer": "5", "shape": "C1-N2-C3-N4 -179°; N2-C3-N4-H29 49°; N2-C3-O5-C6 64°; C3-O5-C6-C7 110°; C9-C10-C11-N12 155°", "energy_above_the_lowest_kcal_per_mol": 3.11}